Relaxed molecules: calculated positions (pm); atoms in the order of the SMILES, hydrogens last

**CP(C)C(=O)C(=O)CF**

atom x y z
C1 4.5 -178.6 109.7
P2 -107.5 -32.9 103.2
C3 -45.0 67.2 243.0
C4 -27.3 64.5 -31.8
O5 8.1 180.3 -20.5
C6 -16.0 -1.6 -169.7
O7 -61.0 -111.4 -190.5
C8 54.2 81.9 -274.4
F9 61.7 13.0 -392.3
H10 109.6 -150.3 113.7
H11 -13.5 -242.1 23.5
H12 -20.0 -234.6 199.9
H13 -75.2 19.3 336.1
H14 63.3 77.6 240.7
H15 -89.9 166.1 238.9
H16 -0.5 174.9 -289.5
H17 154.7 106.7 -240.1

Double bonds: C4=O5, C6=O7

Angles: C1–P2–C3 101°, C1–P2–C4 100°, C3–P2–C4 97°, P2–C4–O5 124°, P2–C4–C6 118°, O5–C4–C6 118°, C4–C6–O7 121°, C4–C6–C8 115°, O7–C6–C8 124°, C6–C8–F9 110°

**COC(=O)N1C[C@H]1O**

atom x y z
C1 254.8 91.2 -2.6
O2 111.9 90.7 -10.6
C3 54.2 -9.8 56.3
O4 113.3 -95.2 117.1
N5 -84.5 2.1 49.7
C6 -164.4 -120.2 37.9
C7 -154.5 -22.9 -73.9
O8 -255.6 63.7 -109.5
H9 286.5 101.0 100.8
H10 286.5 177.0 -60.9
H11 295.5 -0.7 -44.0
H12 -253.5 -121.3 98.9
H13 -109.8 -213.3 30.9
H14 -95.4 -50.1 -160.2
H15 -285.2 108.1 -29.7

Double bond: C3=O4

Angles: C1–O2–C3 114°, O2–C3–O4 125°, O2–C3–N5 110°, O4–C3–N5 125°, C3–N5–C6 118°, C3–N5–C7 121°, C6–N5–C7 61°, N5–C6–C7 59°, N5–C7–C6 60°, N5–C7–O8 118°, C6–C7–O8 124°

**N#Cc1ccc(CCCF)cc1**

atom x y z
N1 -15.7 276.3 438.9
C2 -1.9 224.4 336.3
C3 15.3 160.0 209.3
C4 125.3 76.9 187.7
C5 141.2 14.7 64.8
C6 48.6 33.9 -38.0
C7 64.3 -38.1 -169.0
C8 14.0 -182.7 -162.9
C9 -132.7 -192.8 -129.1
F10 -207.3 -121.0 -222.3
C11 -60.8 117.5 -15.0
C12 -77.9 180.4 107.5
H13 197.3 61.9 266.8
H14 226.7 -49.4 48.1
H15 9.6 15.0 -246.8
H16 169.5 -38.6 -197.9
H17 69.6 -238.4 -87.1
H18 32.1 -231.2 -258.8
H19 -154.4 -150.4 -31.1
H20 -167.1 -296.0 -132.2
H21 -133.4 132.6 -93.8
H22 -162.7 245.1 124.7

Triple bond: N1#C2
Aromatic bonds: C3:C4, C3:C12, C4:C5, C5:C6, C6:C11, C11:C12

Angles: N1–C2–C3 180°, C2–C3–C4 120°, C2–C3–C12 120°, C4–C3–C12 120°, C3–C4–C5 120°, C4–C5–C6 121°, C5–C6–C7 120°, C5–C6–C11 119°, C7–C6–C11 121°, C6–C7–C8 113°, C7–C8–C9 113°, C8–C9–F10 110°, C6–C11–C12 121°, C3–C12–C11 120°

**CC(=O)N/C=C/c1ccc(C#N)cc1**

atom x y z
C1 -144.0 274.6 -396.7
C2 -62.4 241.2 -274.7
O3 25.4 313.4 -232.5
N4 -95.0 122.4 -213.1
C5 -30.1 78.1 -98.8
C6 -58.5 -37.9 -38.1
C7 6.9 -88.2 82.4
C8 100.1 -13.3 155.8
C9 160.3 -65.8 268.7
C10 128.4 -194.9 311.6
C11 191.0 -249.4 428.4
N12 241.8 -293.3 522.8
C13 35.3 -270.4 240.3
C14 -24.3 -217.0 127.3
H15 -212.7 195.4 -425.4
H16 -76.2 295.3 -479.1
H17 -200.5 365.3 -376.4
H18 -168.0 65.9 -252.6
H19 45.8 146.8 -64.8
H20 -135.2 -101.9 -80.5
H21 125.6 87.1 125.1
H22 232.1 -7.3 324.5
H23 10.3 -370.1 273.7
H24 -96.1 -276.1 72.0

Double bonds: C2=O3, C5=C6
Triple bond: C11#N12
Aromatic bonds: C7:C8, C7:C14, C8:C9, C9:C10, C10:C13, C13:C14

Angles: C1–C2–O3 123°, C1–C2–N4 115°, O3–C2–N4 122°, C2–N4–C5 122°, N4–C5–C6 123°, C5–C6–C7 125°, C6–C7–C8 123°, C6–C7–C14 119°, C8–C7–C14 118°, C7–C8–C9 121°, C8–C9–C10 120°, C9–C10–C11 120°, C9–C10–C13 120°, C11–C10–C13 120°, C10–C11–N12 180°, C10–C13–C14 120°, C7–C14–C13 121°

**CP(C)/C=N\C(=O)CCc1ccccc1**

atom x y z
C1 222.3 -72.3 -90.8
P2 100.0 -143.6 26.6
C3 203.5 -273.7 104.6
C4 5.6 -251.0 -89.1
N5 -82.5 -210.8 -171.9
C6 -113.6 -74.7 -185.2
O7 -53.9 -2.3 -261.6
C8 -235.7 -31.3 -107.0
C9 -237.2 119.6 -82.5
C10 -129.5 161.5 14.0
C11 -147.0 142.2 151.1
C12 -46.2 174.3 241.1
C13 74.2 226.7 194.9
C14 92.3 247.4 58.7
C15 -8.8 214.8 -31.1
H16 171.0 -5.8 -159.8
H17 274.9 -149.4 -147.0
H18 294.1 -14.4 -32.9
H19 278.4 -225.4 167.3
H20 141.9 -336.5 168.9
H21 254.2 -336.1 31.0
H22 21.6 -358.9 -83.7
H23 -239.2 -86.4 -13.0
H24 -323.0 -62.1 -165.3
H25 -335.0 147.2 -42.7
H26 -224.4 171.0 -177.7
H27 -240.5 101.5 187.5
H28 -61.4 158.6 346.8
H29 152.8 251.9 264.6
H30 185.3 288.8 22.1
H31 5.9 229.4 -137.3

Double bonds: C4=N5, C6=O7
Aromatic bonds: C10:C11, C10:C15, C11:C12, C12:C13, C13:C14, C14:C15

Angles: C1–P2–C3 100°, C1–P2–C4 100°, C3–P2–C4 98°, P2–C4–N5 125°, C4–N5–C6 121°, N5–C6–O7 122°, N5–C6–C8 114°, O7–C6–C8 124°, C6–C8–C9 112°, C8–C9–C10 112°, C9–C10–C11 120°, C9–C10–C15 121°, C11–C10–C15 119°, C10–C11–C12 121°, C11–C12–C13 120°, C12–C13–C14 120°, C13–C14–C15 120°, C10–C15–C14 121°

**CC#C/C=C/[C@H]1C[C@@H]1C(C)=O**

atom x y z
C1 -104.3 55.3 -526.9
C2 -79.0 5.7 -392.0
C3 -57.4 -34.9 -280.2
C4 -34.6 -85.3 -149.0
C5 42.2 -23.5 -58.0
C6 65.4 -75.6 77.2
C7 193.8 -47.0 147.5
C8 69.2 24.0 193.2
C9 6.2 -21.7 319.8
C10 -77.6 79.3 393.4
O11 20.7 -135.4 360.0
H12 -13.1 54.2 -586.2
H13 -178.3 -6.5 -577.3
H14 -141.6 157.6 -524.0
H15 -82.7 -178.9 -123.1
H16 90.7 70.0 -84.3
H17 18.1 -169.6 102.1
H18 230.8 -123.3 214.4
H19 267.7 12.1 95.4
H20 57.7 128.3 167.3
H21 -119.9 34.5 482.6
H22 -16.5 165.5 420.1
H23 -157.3 115.2 328.1

Double bonds: C4=C5, C9=O11
Triple bond: C2#C3

Angles: C1–C2–C3 180°, C2–C3–C4 179°, C3–C4–C5 124°, C4–C5–C6 123°, C5–C6–C7 120°, C5–C6–C8 118°, C7–C6–C8 60°, C6–C7–C8 61°, C6–C8–C7 59°, C6–C8–C9 116°, C7–C8–C9 118°, C8–C9–C10 117°, C8–C9–O11 121°, C10–C9–O11 122°